Calculated torsional profiles (isolated molecules, the rest relaxed at each angle, atoms numbered as in the SMILES, hydrogens last, ±0.4 kJ/mol):

C1=CC[C@@H](Cc2ccccc2)CC1:

C3-C4-C5-C6 angle (degrees)  relative energy (kJ/mol)
0                            20
30                           12
60                           3
90                           9
120                          20
150                          12
180                          0
210                          5
240                          15
270                          8
300                          0
330                          9

C=C(C)/C(C)=N/C:

C1-C2-C4-C5 angle (degrees)  relative energy (kJ/mol)
0                            0
30                           4
60                           16
90                           22
120                          17
150                          15
180                          16
210                          15
240                          17
270                          22
300                          16
330                          4

c1ccc(Oc2ccn[nH]2)cc1:

C3-C4-O5-C6 angle (degrees)  relative energy (kJ/mol)
0                            0
30                           0
60                           0
90                           1
120                          0
150                          0
180                          0
210                          0
240                          0
270                          1
300                          0
330                          0

Nc1ccc(/C=C/Cl)cc1:

C4-C5-C6-C7 angle (degrees)  relative energy (kJ/mol)
0                            0
30                           1
60                           8
90                           14
120                          8
150                          1
180                          0
210                          1
240                          8
270                          14
300                          8
330                          1